Conformers, computed (gas phase, atoms numbered as in the SMILES, hydrogens last, from a machine-learned potential, ±0.1 kcal/mol)

N#Cc1ccc([C@H](O)[C@@H](O)C[C@H]2CO2)cc1:

| conformer | shape | relative energy (kcal/mol) |
| --- | --- | --- |
| 1 | C5-C6-C7-O8 39°; C6-C7-O8-H20 -164°; C6-C7-C9-O10 173°; C7-C9-O10-H22 175°; C7-C9-C11-C12 177°; hydrogen bond O8-H···O10 2.08 Å; hydrogen bond O10-H···O14 1.94 Å | 0.00 |
| 2 | C5-C6-C7-O8 45°; C6-C7-O8-H20 -162°; C6-C7-C9-O10 171°; C7-C9-O10-H22 89°; C7-C9-C11-C12 -57°; hydrogen bond O8-H···O10 2.12 Å; hydrogen bond O10-H···O14 1.96 Å | 0.65 |
| 3 | C5-C6-C7-O8 -166°; C6-C7-O8-H20 -84°; C6-C7-C9-O10 72°; C7-C9-O10-H22 160°; C7-C9-C11-C12 -179°; hydrogen bond O8-H···O10 2.10 Å; hydrogen bond O10-H···O14 1.89 Å | 1.10 |
| 4 | C5-C6-C7-O8 -137°; C6-C7-O8-H20 64°; C6-C7-C9-O10 178°; C7-C9-O10-H22 -51°; C7-C9-C11-C12 175° | 1.78 |
| 5 | C5-C6-C7-O8 -140°; C6-C7-O8-H20 65°; C6-C7-C9-O10 177°; C7-C9-O10-H22 -48°; C7-C9-C11-C12 177°; hydrogen bond O10-H···O8 2.17 Å | 2.49 |

N#Cc1ccc([C@H](O)[C@@H](O)C[C@@H]2CO2)cc1:

| conformer | shape | relative energy (kcal/mol) |
| --- | --- | --- |
| 1 | C5-C6-C7-O8 40°; C6-C7-O8-H20 68°; C6-C7-C9-O10 174°; C7-C9-O10-H22 -45°; C7-C9-C11-C12 -65°; hydrogen bond O10-H···O8 2.13 Å | 0.00 |
| 2 | C5-C6-C7-O8 13°; C6-C7-O8-H20 158°; C6-C7-C9-O10 75°; C7-C9-O10-H22 31°; C7-C9-C11-C12 -64°; hydrogen bond O8-H···O14 1.90 Å; hydrogen bond O10-H···O8 2.09 Å | 1.04 |
| 3 | C5-C6-C7-O8 -166°; C6-C7-O8-H20 -84°; C6-C7-C9-O10 71°; C7-C9-O10-H22 156°; C7-C9-C11-C12 176°; hydrogen bond O8-H···O10 2.10 Å; hydrogen bond O10-H···O14 1.96 Å | 1.30 |
| 4 | C5-C6-C7-O8 -142°; C6-C7-O8-H20 -159°; C6-C7-C9-O10 172°; C7-C9-O10-H22 67°; C7-C9-C11-C12 -71°; hydrogen bond O8-H···O10 2.15 Å | 2.53 |

N#Cc1ccc([C@H](O)[C@H](O)CCl)cc1:

| conformer | shape | relative energy (kcal/mol) |
| --- | --- | --- |
| 1 | C5-C6-C7-O8 -167°; C6-C7-O8-H18 -172°; C6-C7-C9-O10 179°; C7-C9-O10-H20 -170°; C7-C9-C11-Cl12 175°; hydrogen bond O8-H···O10 2.21 Å | 0.00 |
| 2 | C5-C6-C7-O8 -144°; C6-C7-O8-H18 55°; C6-C7-C9-O10 67°; C7-C9-O10-H20 53°; C7-C9-C11-Cl12 -64° | 1.49 |
| 3 | C5-C6-C7-O8 -145°; C6-C7-O8-H18 55°; C6-C7-C9-O10 -62°; C7-C9-O10-H20 -176°; C7-C9-C11-Cl12 178° | 1.80 |
| 4 | C5-C6-C7-O8 -136°; C6-C7-O8-H18 -88°; C6-C7-C9-O10 71°; C7-C9-O10-H20 178°; C7-C9-C11-Cl12 -177°; hydrogen bond O8-H···O10 2.13 Å | 2.29 |

N#Cc1ccc([C@H](O)[C@@H](O)CCl)cc1:

| conformer | shape | relative energy (kcal/mol) |
| --- | --- | --- |
| 1 | C5-C6-C7-O8 -146°; C6-C7-O8-H18 -163°; C6-C7-C9-O10 173°; C7-C9-O10-H20 80°; C7-C9-C11-Cl12 -65°; hydrogen bond O8-H···O10 2.17 Å | 0.00 |
| 2 | C5-C6-C7-O8 -141°; C6-C7-O8-H18 -167°; C6-C7-C9-O10 176°; C7-C9-O10-H20 179°; C7-C9-C11-Cl12 -177°; hydrogen bond O8-H···O10 2.15 Å | 0.54 |
| 3 | C5-C6-C7-O8 -144°; C6-C7-O8-H18 69°; C6-C7-C9-O10 178°; C7-C9-O10-H20 -45°; C7-C9-C11-Cl12 -57°; hydrogen bond O10-H···O8 2.18 Å | 1.22 |
| 4 | C5-C6-C7-O8 -168°; C6-C7-O8-H18 -83°; C6-C7-C9-O10 73°; C7-C9-O10-H20 171°; C7-C9-C11-Cl12 -177°; hydrogen bond O8-H···O10 2.12 Å | 1.40 |
| 5 | C5-C6-C7-O8 25°; C6-C7-O8-H18 61°; C6-C7-C9-O10 69°; C7-C9-O10-H20 46°; C7-C9-C11-Cl12 66°; hydrogen bond O10-H···O8 2.17 Å | 1.62 |

N#Cc1ccc([C@H](O)[C@@H](O)CF)cc1:

| conformer | shape | relative energy (kcal/mol) |
| --- | --- | --- |
| 1 | C5-C6-C7-O8 37°; C6-C7-O8-H18 -163°; C6-C7-C9-O10 172°; C7-C9-O10-H20 79°; C7-C9-C11-F12 -62°; hydrogen bond O8-H···O10 2.16 Å | 0.00 |
| 2 | C5-C6-C7-O8 -146°; C6-C7-O8-H18 70°; C6-C7-C9-O10 179°; C7-C9-O10-H20 -45°; C7-C9-C11-F12 -49°; hydrogen bond O10-H···O8 2.19 Å | 0.61 |
| 3 | C5-C6-C7-O8 16°; C6-C7-O8-H18 176°; C6-C7-C9-O10 71°; C7-C9-O10-H20 37°; C7-C9-C11-F12 -52°; hydrogen bond O10-H···O8 2.18 Å | 1.32 |
| 4 | C5-C6-C7-O8 -52°; C6-C7-O8-H18 -71°; C6-C7-C9-O10 67°; C7-C9-O10-H20 165°; C7-C9-C11-F12 -176° | 1.89 |
| 5 | C5-C6-C7-O8 -158°; C6-C7-O8-H18 64°; C6-C7-C9-O10 -66°; C7-C9-O10-H20 175°; C7-C9-C11-F12 178° | 1.89 |

N#Cc1ccc([C@H](O)[C@@H](O)CO)cc1:

| conformer | shape | relative energy (kcal/mol) |
| --- | --- | --- |
| 1 | C5-C6-C7-O8 33°; C6-C7-O8-H18 69°; C6-C7-C9-O10 178°; C7-C9-O10-H20 -44°; C7-C9-C11-O12 -57°; hydrogen bond O10-H···O8 2.16 Å | 0.00 |
| 2 | C5-C6-C7-O8 -147°; C6-C7-O8-H18 -163°; C6-C7-C9-O10 172°; C7-C9-O10-H20 83°; C7-C9-C11-O12 -63°; hydrogen bond O8-H···O10 2.15 Å; hydrogen bond O10-H···O12 2.24 Å | 0.83 |
| 3 | C5-C6-C7-O8 -142°; C6-C7-O8-H18 -166°; C6-C7-C9-O10 175°; C7-C9-O10-H20 171°; C7-C9-C11-O12 -174°; hydrogen bond O8-H···O10 2.14 Å; hydrogen bond O10-H···O12 2.20 Å | 1.47 |
| 4 | C5-C6-C7-O8 -139°; C6-C7-O8-H18 66°; C6-C7-C9-O10 180°; C7-C9-O10-H20 -53°; C7-C9-C11-O12 -178° | 1.65 |